Reaction enthalpies from bond strengths (calculated, isolated molecules, 298.15 K, bond dissociation enthalpies in kcal/mol, from a machine-learned potential, ±0.5 kcal/mol):

CC#CC(C)=O + F → CF + C#CC(C)=O; broken C-C in CC#CC(C)=O 125.9, F-H in F 136.3; formed C-F in CF 110.3, C-H in C#CC(C)=O 132.0; ΔH 262.2 - 242.3 = 19.9 kcal/mol

NCCC#CCCl + OO → O + NC(O)CC#CCCl; broken H-C in NCCC#CCCl 92.4, O-O in OO 50.1; formed H-O in O 118.6, C-O in NC(O)CC#CCCl 95.4; ΔH 142.5 - 214.0 = -71.5 kcal/mol